Electron affinities of radicals (computed, gas phase, 298.15 K, machine-learned potential, ±0.02 eV):

radical	anion	electron affinity (eV)
O=[N+]([O-])C[N]c1cccc(C2CC2)c1	O=[N+]([O-])C[N-]c1cccc(C2CC2)c1	2.442
[O]c1cccc(NC[N+](=O)[O-])c1	O=[N+]([O-])CNc1cccc([O-])c1	2.539
O=[N+]([O-])C[N]c1cccc(Cc2ccccc2)c1	O=[N+]([O-])C[N-]c1cccc(Cc2ccccc2)c1	2.539
O=[N+]([O-])C[N]c1cccc(O)c1	O=[N+]([O-])C[N-]c1cccc(O)c1	2.565
O=[N+]([O-])c1cccc([N]CCO)c1	O=[N+]([O-])c1cccc([N-]CCO)c1	2.591
O=[N+]([O-])c1cccc([N]CF)c1	O=[N+]([O-])c1cccc([N-]CF)c1	2.701
O=[N+]([O-])C[N]c1cccc(Br)c1	O=[N+]([O-])C[N-]c1cccc(Br)c1	2.794
[O]CCNc1cccc([N+](=O)[O-])c1	O=[N+]([O-])c1cccc(NCC[O-])c1	2.807
O=[N+]([O-])C[N]c1cccc([N+](=O)[O-])c1	O=[N+]([O-])C[N-]c1cccc([N+](=O)[O-])c1	3.067